Geometry and vibrations (calculated, gas phase, Å, at the energy minimum)

**CC(=O)N[C@H]1C(=O)OC[C@H]1CC#N, C8H10N2O3**

23
C8H10N2O3
H -1.9532 0.3591 -0.5346
H -2.3893 -0.2950 2.2292
H 2.3546 -0.6879 -3.1590
C -0.6444 -0.5986 0.9158
C 0.4565 0.4487 0.7481
C -0.2326 1.7181 1.2219
O 1.8071 -1.4198 -0.6994
O -1.2378 1.3947 2.0508
H 1.2568 0.2130 1.4589
H -1.0146 -0.9869 -1.1718
H -0.2326 -1.5882 1.0901
H 2.0677 1.0400 -2.8463
H -0.8267 -0.3534 3.0731
C -1.3349 -0.0441 2.1609
N -3.5952 -2.2262 0.1576
C -2.7033 -1.5273 -0.0716
O 0.0357 2.8386 0.8967
H 1.0700 1.6331 -0.8524
C -1.5683 -0.6360 -0.3030
H 3.5075 0.2337 -2.2025
C 1.7384 -0.2968 -1.1674
N 0.9887 0.6702 -0.5655
C 2.4497 0.1111 -2.4297

Frequencies (harmonic, cm-1): 42, 53, 69, 82, 91, 126, 153, 190, 236, 260, 328, 364, 376, 502, 511, 531, 543, 607, 644, 681, 711, 766, 843, 878, 921, 965, 968, 1015, 1022, 1035, 1062, 1089, 1137, 1198, 1217, 1229, 1232, 1253, 1290, 1329, 1335, 1376, 1407, 1412, 1418, 1470, 1479, 1494, 1531, 1540, 1747, 1847, 2299, 3016, 3058, 3059, 3076, 3119, 3135, 3138, 3148, 3160, 3600
Zero-point energy: 475.0 kJ/mol
Entropy at 298.15 K (vibrations below 60 cm^-1 counted as 60): 476.7 J/(mol K)
Rotational constants (GHz): 0.974, 0.654, 0.448

**CC(=O)N[C@H]1C(=O)OC[C@@H]1CC#N, C8H10N2O3**

23
C8H10N2O3
N 0.7021 -1.1948 0.3424
C -0.5453 1.5335 -1.1755
H -1.5174 1.1487 -1.4851
O -1.2037 0.9054 2.4283
H -2.2914 1.7033 0.8611
H 1.0668 -1.6861 1.1440
C -1.2758 1.7464 1.2589
H 2.5217 -2.9082 -0.1206
H 0.7387 1.4772 0.5562
N -0.5298 4.1421 -1.4134
C 0.8649 -1.7406 -0.8974
C -0.6745 -0.2850 2.1001
H 0.1922 1.0858 -1.8369
C -0.2664 1.1564 0.2751
O 0.2183 -1.3469 -1.8528
H 1.3582 -3.7855 -1.1293
C -0.5382 2.9884 -1.3391
H -1.3109 -0.7112 0.1071
H 2.4945 -2.6746 -1.8830
O -0.4272 -1.1480 2.8909
C -0.4109 -0.3262 0.6021
C 1.8854 -2.8419 -0.9995
H -1.0511 2.7619 1.5665

Frequencies (harmonic, cm-1): 38, 51, 63, 90, 100, 103, 164, 200, 237, 258, 344, 363, 372, 411, 515, 534, 540, 603, 636, 664, 684, 724, 867, 888, 917, 944, 1006, 1023, 1060, 1064, 1082, 1109, 1124, 1190, 1209, 1226, 1235, 1273, 1294, 1320, 1352, 1379, 1389, 1410, 1434, 1468, 1479, 1495, 1528, 1541, 1748, 1850, 2297, 3010, 3053, 3061, 3065, 3077, 3137, 3142, 3157, 3161, 3594
Zero-point energy: 474.6 kJ/mol
Entropy at 298.15 K (vibrations below 60 cm^-1 counted as 60): 478.3 J/(mol K)
Rotational constants (GHz): 0.959, 0.635, 0.401